# Conformers, computed (gas phase, atoms numbered as in the SMILES, hydrogens last, machine-learned potential, ±0.1 kcal/mol)

## CC(=O)N[C@@H]1C[C@@](CCO)([C@@H](O)[C@@H]2CCCO[C@@H](CN)N2)CN1

| conformer | shape | energy above the lowest (kcal/mol) |
| --- | --- | --- |
| 1 | C1-C2-N4-C5 -175°; C2-N4-C5-C6 -172°; C6-C7-C8-C9 65°; C7-C8-C9-O10 -174°; C8-C9-O10-H35 57°; hydrogen bond O12-H···N21 2.21 Å | 0.00 |
| 2 | C1-C2-N4-C5 -173°; C2-N4-C5-C6 -78°; C6-C7-C8-C9 -128°; C7-C8-C9-O10 -67°; C8-C9-O10-H35 -65°; hydrogen bond O12-H···N21 2.22 Å; hydrogen bond N21-H···N20 2.29 Å | 0.61 |
| 3 | C1-C2-N4-C5 176°; C2-N4-C5-C6 -77°; C6-C7-C8-C9 -46°; C7-C8-C9-O10 -69°; C8-C9-O10-H35 56°; hydrogen bond O10-H···N23 1.83 Å | 1.43 |
| 4 | C1-C2-N4-C5 -177°; C2-N4-C5-C6 -77°; C6-C7-C8-C9 -168°; C7-C8-C9-O10 177°; C8-C9-O10-H35 65°; hydrogen bond N21-H···N20 2.24 Å | 1.58 |
| 5 | C1-C2-N4-C5 -11°; C2-N4-C5-C6 -95°; C6-C7-C8-C9 -50°; C7-C8-C9-O10 -65°; C8-C9-O10-H35 68°; hydrogen bond O10-H···N23 1.93 Å | 1.92 |

## C[C@@H]1CCC(=O)[C@@H](O)C1

| conformer | shape | energy above the lowest (kcal/mol) |
| --- | --- | --- |
| 1 | C5-C7-O8-H19 -4°; hydrogen bond O8-H···O6 2.03 Å | 0.00 |
| 2 | C5-C7-O8-H19 -70° | 2.62 |
| 3 | C5-C7-O8-H19 -20°; hydrogen bond O8-H···O6 2.07 Å | 3.17 |
| 4 | C5-C7-O8-H19 83° | 4.77 |

## C[C@@H]1CCC(=O)[C@H](O)C1

| conformer | shape | energy above the lowest (kcal/mol) |
| --- | --- | --- |
| 1 | C5-C7-O8-H19 4°; hydrogen bond O8-H···O6 2.03 Å | 0.00 |
| 2 | C5-C7-O8-H19 11°; hydrogen bond O8-H···O6 2.05 Å | 4.49 |
| 3 | C5-C7-O8-H19 70° | 6.57 |
| 4 | C5-C7-O8-H19 58° | 8.19 |

## O/C=C\C=C/c1ccco1

| conformer | shape | energy above the lowest (kcal/mol) |
| --- | --- | --- |
| 1 | H11-O1-C2-C3 0°; C2-C3-C4-C5 -178°; C4-C5-C6-C7 180° | 0.00 |
| 2 | H11-O1-C2-C3 -179°; C2-C3-C4-C5 -180°; C4-C5-C6-C7 180° | 0.29 |
| 3 | H11-O1-C2-C3 4°; C2-C3-C4-C5 -168°; C4-C5-C6-C7 21° | 0.65 |
| 4 | H11-O1-C2-C3 -7°; C2-C3-C4-C5 44°; C4-C5-C6-C7 12° | 0.80 |
| 5 | H11-O1-C2-C3 177°; C2-C3-C4-C5 173°; C4-C5-C6-C7 -23° | 1.22 |

## N#Cc1ccc(CC[C@@H](Cl)C(=O)O)cc1

| conformer | shape | energy above the lowest (kcal/mol) |
| --- | --- | --- |
| 1 | C5-C6-C7-C8 -69°; C6-C7-C8-C9 -57°; C7-C8-C9-Cl10 176°; C8-C9-C11-O12 -20°; C9-C11-O13-H23 177° | 0.00 |
| 2 | C5-C6-C7-C8 78°; C6-C7-C8-C9 60°; C7-C8-C9-Cl10 63°; C8-C9-C11-O12 117°; C9-C11-O13-H23 180° | 0.11 |
| 3 | C5-C6-C7-C8 74°; C6-C7-C8-C9 58°; C7-C8-C9-Cl10 62°; C8-C9-C11-O12 -97°; C9-C11-O13-H23 -177° | 0.11 |
| 4 | C5-C6-C7-C8 -92°; C6-C7-C8-C9 178°; C7-C8-C9-Cl10 64°; C8-C9-C11-O12 -22°; C9-C11-O13-H23 178° | 0.65 |
| 5 | C5-C6-C7-C8 87°; C6-C7-C8-C9 -173°; C7-C8-C9-Cl10 -56°; C8-C9-C11-O12 4°; C9-C11-O13-H23 -178° | 0.71 |

## C=C[C@@H](CCCO)N=O

| conformer | shape | energy above the lowest (kcal/mol) |
| --- | --- | --- |
| 1 | C1-C2-C3-C4 126°; C2-C3-C4-C5 -60°; C3-C4-C5-C6 -59°; C4-C5-C6-O7 -55°; C5-C6-O7-H20 179° | 0.00 |
| 2 | C1-C2-C3-C4 123°; C2-C3-C4-C5 -178°; C3-C4-C5-C6 176°; C4-C5-C6-O7 -60°; C5-C6-O7-H20 -69° | 0.06 |
| 3 | C1-C2-C3-C4 126°; C2-C3-C4-C5 -58°; C3-C4-C5-C6 -59°; C4-C5-C6-O7 -53°; C5-C6-O7-H20 -67° | 0.36 |
| 4 | C1-C2-C3-C4 126°; C2-C3-C4-C5 -65°; C3-C4-C5-C6 -178°; C4-C5-C6-O7 -66°; C5-C6-O7-H20 73° | 0.51 |
| 5 | C1-C2-C3-C4 123°; C2-C3-C4-C5 -66°; C3-C4-C5-C6 -179°; C4-C5-C6-O7 -178°; C5-C6-O7-H20 -64° | 0.57 |